## Enthalpies of homolysis (calculated, isolated molecules, 298.15 K, some bonds left out, ±2 kJ/mol)

### C=CC(CCl)NC=C[Si](C)(C)C

bond: radicals formed | enthalpy of homolysis (kJ/mol)
C-C: [CH]=C + C[Si](C)(C)C=CN[CH]CCl | 373.0
C-C: C=C[CH]NC=C[Si](C)(C)C + [CH2]Cl | 277.3
C-Cl: [CH2]C(C=C)NC=C[Si](C)(C)C + [Cl] | 358.9
C-N: C=C[CH]CCl + C[Si](C)(C)C=C[NH] | 251.3
C-N: C=CC([NH])CCl + [CH]=C[Si](C)(C)C | 416.2
C-Si: [CH]=CNC(C=C)CCl + C[Si](C)C | 440.1
C-Si: C=CC(CCl)NC=C[Si](C)C + [CH3] | 380.6
C-H: [CH]=CC(CCl)NC=C[Si](C)(C)C + [H] | 466.5
C-H: C=[C]C(CCl)NC=C[Si](C)(C)C + [H] | 458.9
C-H: C=C[C](CCl)NC=C[Si](C)(C)C + [H] | 321.1
C-H: C=CC([CH]Cl)NC=C[Si](C)(C)C + [H] | 411.2
N-H: C=CC(CCl)[N]C=C[Si](C)(C)C + [H] | 360.6
C-H: C=CC(CCl)N[C]=C[Si](C)(C)C + [H] | 445.9
C-H: C=CC(CCl)NC=[C][Si](C)(C)C + [H] | 435.2
C-H: [CH2][Si](C)(C)C=CNC(C=C)CCl + [H] | 423.5

### C=CC(CCl)NC=Cc1ccc(OC)cc1

C-C: [CH]=C + COc1ccc(C=CN[CH]CCl)cc1 | 369.8
C-C: C=C[CH]NC=Cc1ccc(OC)cc1 + [CH2]Cl | 274.9
C-Cl: [CH2]C(C=C)NC=Cc1ccc(OC)cc1 + [Cl] | 358.9
C-N: C=C[CH]CCl + COc1ccc(C=C[NH])cc1 | 215.2
C-N: C=CC([NH])CCl + [CH]=Cc1ccc(OC)cc1 | 417.5
C-C: [CH]=CNC(C=C)CCl + COc1cc[c]cc1 | 492.7
C-O: C=CC(CCl)NC=Cc1cc[c]cc1 + C[O] | 425.2
C-O: C=CC(CCl)NC=Cc1ccc([O])cc1 + [CH3] | 242.3
C-H: [CH]=CC(CCl)NC=Cc1ccc(OC)cc1 + [H] | 466.3
C-H: C=[C]C(CCl)NC=Cc1ccc(OC)cc1 + [H] | 459.5
C-H: C=C[C](CCl)NC=Cc1ccc(OC)cc1 + [H] | 324.1
C-H: C=CC([CH]Cl)NC=Cc1ccc(OC)cc1 + [H] | 417.5
N-H: C=CC(CCl)[N]C=Cc1ccc(OC)cc1 + [H] | 327.4
C-H: C=CC(CCl)N[C]=Cc1ccc(OC)cc1 + [H] | 445.5
C-H: C=CC(CCl)NC=[C]c1ccc(OC)cc1 + [H] | 435.8
C-H: C=CC(CCl)NC=Cc1[c]cc(OC)cc1 + [H] | 459.6
C-H: C=CC(CCl)NC=Cc1c[c]c(OC)cc1 + [H] | 470.0
C-H: [CH2]Oc1ccc(C=CNC(C=C)CCl)cc1 + [H] | 407.1

### C=CC(CF)NC=CC#N

C-C: [CH]=C + N#CC=CN[CH]CF | 380.9
C-C: C=C[CH]NC=CC#N + [CH2]F | 300.1
C-F: [CH2]C(C=C)NC=CC#N + [F] | 471.7
C-N: C=C[CH]CF + N#CC=C[NH] | 252.7
C-N: C=CC([NH])CF + [CH]=CC#N | 451.5
C-C: [CH]=CNC(C=C)CF + [C]#N | 577.0
C-H: [CH]=CC(CF)NC=CC#N + [H] | 466.7
C-H: C=[C]C(CF)NC=CC#N + [H] | 456.0
C-H: C=C[C](CF)NC=CC#N + [H] | 337.5
C-H: C=CC([CH]F)NC=CC#N + [H] | 420.5
N-H: C=CC(CF)[N]C=CC#N + [H] | 372.5
C-H: C=CC(CF)N[C]=CC#N + [H] | 453.0
C-H: C=CC(CF)NC=[C]C#N + [H] | 453.5

### C=CC(CF)NC=CC(=O)O

C-C: [CH]=C + O=C(O)C=CN[CH]CF | 376.1
C-C: C=C[CH]NC=CC(=O)O + [CH2]F | 286.1
C-F: [CH2]C(C=C)NC=CC(=O)O + [F] | 470.6
C-N: C=C[CH]CF + [NH]C=CC(=O)O | 269.6
C-N: C=CC([NH])CF + [CH]=CC(=O)O | 459.6
C-C: [CH]=CNC(C=C)CF + O=[C]O | 476.3
C-O: C=CC(CF)NC=C[C]=O + [OH] | 462.3
C-H: [CH]=CC(CF)NC=CC(=O)O + [H] | 469.1
C-H: C=[C]C(CF)NC=CC(=O)O + [H] | 459.4
C-H: C=C[C](CF)NC=CC(=O)O + [H] | 340.5
C-H: C=CC([CH]F)NC=CC(=O)O + [H] | 421.9
N-H: C=CC(CF)[N]C=CC(=O)O + [H] | 396.6
C-H: C=CC(CF)N[C]=CC(=O)O + [H] | 459.2
C-H: C=CC(CF)NC=[C]C(=O)O + [H] | 489.2
O-H: C=CC(CF)NC=CC([O])=O + [H] | 464.5

### C=CC(CN)NC=Cc1ccc(C)cc1

C-C: [CH]=C + Cc1ccc(C=CN[CH]CN)cc1 | 379.0
C-C: C=C[CH]NC=Cc1ccc(C)cc1 + [CH2]N | 257.6
C-N: [CH2]C(C=C)NC=Cc1ccc(C)cc1 + [NH2] | 369.3
C-N: C=C[CH]CN + Cc1ccc(C=C[NH])cc1 | 226.1
C-N: C=CC([NH])CN + [CH]=Cc1ccc(C)cc1 | 422.0
C-C: [CH]=CNC(C=C)CN + Cc1cc[c]cc1 | 502.3
C-C: C=CC(CN)NC=Cc1cc[c]cc1 + [CH3] | 431.7
C-H: [CH]=CC(CN)NC=Cc1ccc(C)cc1 + [H] | 464.6
C-H: C=[C]C(CN)NC=Cc1ccc(C)cc1 + [H] | 448.4
C-H: C=C[C](CN)NC=Cc1ccc(C)cc1 + [H] | 326.1
C-H: C=CC([CH]N)NC=Cc1ccc(C)cc1 + [H] | 388.8
N-H: C=CC(C[NH])NC=Cc1ccc(C)cc1 + [H] | 421.6
N-H: C=CC(CN)[N]C=Cc1ccc(C)cc1 + [H] | 342.0
C-H: C=CC(CN)N[C]=Cc1ccc(C)cc1 + [H] | 447.0
C-H: C=CC(CN)NC=[C]c1ccc(C)cc1 + [H] | 447.7
C-H: C=CC(CN)NC=Cc1[c]cc(C)cc1 + [H] | 457.1
C-H: C=CC(CN)NC=Cc1c[c]c(C)cc1 + [H] | 468.6
C-H: [CH2]c1ccc(C=CNC(C=C)CN)cc1 + [H] | 366.9

### C=CC(CO)NC=CCC(C)=O

C-C: [CH]=C + CC(=O)CC=CN[CH]CO | 388.5
C-C: C=C[CH]NC=CCC(C)=O + [CH2]O | 273.0
C-O: [CH2]C(C=C)NC=CCC(C)=O + [OH] | 404.6
C-N: C=C[CH]CO + CC(=O)CC=C[NH] | 252.1
C-N: C=CC([NH])CO + [CH]=CCC(C)=O | 429.2
C-C: [CH]=CNC(C=C)CO + [CH2]C(C)=O | 413.9
C-C: [CH2]C=CNC(C=C)CO + C[C]=O | 289.4
C-C: C=CC(CO)NC=CC[C]=O + [CH3] | 359.6
C-H: [CH]=CC(CO)NC=CCC(C)=O + [H] | 464.1
C-H: C=[C]C(CO)NC=CCC(C)=O + [H] | 455.3
C-H: C=C[C](CO)NC=CCC(C)=O + [H] | 331.8
C-H: C=CC([CH]O)NC=CCC(C)=O + [H] | 400.8
O-H: C=CC(C[O])NC=CCC(C)=O + [H] | 451.8
N-H: C=CC(CO)[N]C=CCC(C)=O + [H] | 366.1
C-H: C=CC(CO)N[C]=CCC(C)=O + [H] | 454.9
C-H: C=CC(CO)NC=[C]CC(C)=O + [H] | 468.8
C-H: C=CC(CO)NC=C[CH]C(C)=O + [H] | 332.8
C-H: [CH2]C(=O)CC=CNC(C=C)CO + [H] | 401.8

### C=CC(CO)NC=CS(C)(=O)=O

C-C: [CH]=C + CS(=O)(=O)C=CN[CH]CO | 388.1
C-C: C=C[CH]NC=CS(C)(=O)=O + [CH2]O | 285.2
C-O: [CH2]C(C=C)NC=CS(C)(=O)=O + [OH] | 400.4
C-N: C=C[CH]CO + CS(=O)(=O)C=C[NH] | 283.3
C-N: C=CC([NH])CO + [CH]=CS(C)(=O)=O | 443.1
C-S: [CH]=CNC(C=C)CO + C[S](=O)=O | 367.8
C-S: C=CC(CO)NC=C[S](=O)=O + [CH3] | 296.5
C-H: [CH]=CC(CO)NC=CS(C)(=O)=O + [H] | 465.8
C-H: C=[C]C(CO)NC=CS(C)(=O)=O + [H] | 457.1
C-H: C=C[C](CO)NC=CS(C)(=O)=O + [H] | 342.0
C-H: C=CC([CH]O)NC=CS(C)(=O)=O + [H] | 397.7
O-H: C=CC(C[O])NC=CS(C)(=O)=O + [H] | 445.8
N-H: C=CC(CO)[N]C=CS(C)(=O)=O + [H] | 388.2
C-H: C=CC(CO)N[C]=CS(C)(=O)=O + [H] | 452.2
C-H: C=CC(CO)NC=[C]S(C)(=O)=O + [H] | 476.8
C-H: [CH2]S(=O)(=O)C=CNC(C=C)CO + [H] | 427.9

### C=CC(COC)NC=CC

C-C: [CH]=C + CC=CN[CH]COC | 381.5
C-C: C=C[CH]NC=CC + [CH2]OC | 270.4
C-O: [CH2]C(C=C)NC=CC + C[O] | 366.1
C-O: C=CC(C[O])NC=CC + [CH3] | 350.7
C-N: C=C[CH]COC + CC=C[NH] | 235.9
C-N: C=CC([NH])COC + [CH]=CC | 415.0
C-C: [CH]=CNC(C=C)COC + [CH3] | 425.4
C-H: [CH]=CC(COC)NC=CC + [H] | 464.9
C-H: C=C[C](COC)NC=CC + [H] | 329.3
C-H: C=CC([CH]OC)NC=CC + [H] | 405.1
C-H: [CH2]OCC(C=C)NC=CC + [H] | 404.4
N-H: C=CC(COC)[N]C=CC + [H] | 352.9
C-H: C=CC(COC)N[C]=CC + [H] | 447.7
C-H: C=CC(COC)NC=[C]C + [H] | 456.9
C-H: [CH2]C=CNC(C=C)COC + [H] | 348.9